# Reaction energies (computed, isolated molecules, 298.15 K, ±0.03 eV)

reaction                                                        type                                             ΔH (eV)
O=C(Br)c1nnon1 + Cl -> O=C(Cl)c1nnon1 + Br                      exchange of bromine for chlorine                 0.026
O=C(Br)c1nnon1 + C -> Cc1nnon1 + O=CBr                          exchange of groups with methane                  -0.171
NCc1ccnc(N)c1 + C -> CN + Cc1ccnc(N)c1                          exchange of groups with methane                  0.173
NCc1ccnc(N)c1 + O[N+](=O)[O-] -> NCc1cc(N)ncc1[N+](=O)[O-] + O  nitration of the aromatic ring with nitric acid  -1.276
NCc1ccnc(N)c1 + ClCl -> NCc1cc(N)ncc1Cl + Cl                    chlorination of the aromatic ring                -1.256
NCc1ccnc(N)c1 + O[N+](=O)[O-] -> NCc1ccnc(N)c1[N+](=O)[O-] + O  nitration of the aromatic ring with nitric acid  -1.247
NC1CCOC1=O + ClCl -> NC1(Cl)CCOC1=O + Cl                        chlorination of a saturated carbon               -1.454
NC1CCOC1=O + ClCl -> NC1C(=O)OCC1Cl + Cl                        chlorination of a saturated carbon               -1.253